Heats of reaction, calculated (gas phase, 298.15 K, ±3 kJ/mol):

reaction: ΔH (kJ/mol); Gibbs energy of reaction (kJ/mol)
O=C(CCl)c1ccccc1 + ClCl = O=C(CCl)c1ccc(Cl)cc1 + Cl: -122; -120
O=C(CCl)c1ccccc1 + O = OC(O)(CCl)c1ccccc1: -29; 20
O=C(CCl)c1ccccc1 + CO = COC(O)(CCl)c1ccccc1: -47; 8
O=C(CCl)c1ccccc1 + NO = ON=C(CCl)c1ccccc1 + O: -46; -39
O=C(CCl)c1ccccc1 + O[N+](=O)[O-] = O=C(CCl)c1ccc([N+](=O)[O-])cc1 + O: -121; -115
O=C(CCl)c1ccccc1 + C = CC(=O)c1ccccc1 + CCl: 0; -6
O=C(CCl)c1ccccc1 + O = O=C(CO)c1ccccc1 + Cl: 3; 6
O=C(CCl)c1ccccc1 + CN = CN=C(CCl)c1ccccc1 + O: -5; 0
O=C(CF)c1cccc(-c2ccccc2)c1 + ClCl = O=C(CF)c1cccc(-c2ccccc2)c1Cl + Cl: -102; -98
O=C(CF)c1cccc(-c2ccccc2)c1 + C#N = N#CC(O)(CF)c1cccc(-c2ccccc2)c1: -47; 2
O=C(CF)c1cccc(-c2ccccc2)c1 + O[N+](=O)[O-] = O=C(CF)c1cc(-c2ccccc2)ccc1[N+](=O)[O-] + O: -114; -105
O=C(CF)c1cccc(-c2ccccc2)c1 + [H][H] = OC(CF)c1cccc(-c2ccccc2)c1: -73; -36
O=C(CF)c1cccc(-c2ccccc2)c1 + C = CCF + O=Cc1cccc(-c2ccccc2)c1: 12; 3
O=C(CF)c1cccc(-c2ccccc2)c1 + CN = CN=C(CF)c1cccc(-c2ccccc2)c1 + O: -3; 2
O=C(CF)c1cccc(-c2ccccc2)c1 + ClCl = O=C(c1cccc(-c2ccccc2)c1)C(F)Cl + Cl: -122; -117
O=C(CF)c1cccc(-c2ccccc2)c1 + NO = ON=C(CF)c1cccc(-c2ccccc2)c1 + O: -44; -38
O=C(CF)c1cccc(C(F)(F)F)c1 + O = OC(O)(CF)c1cccc(C(F)(F)F)c1: -33; 17
O=C(CF)c1cccc(C(F)(F)F)c1 + ClCl = O=C(CF)c1cc(Cl)cc(C(F)(F)F)c1 + Cl: -116; -114
O=C(CF)c1cccc(C(F)(F)F)c1 + [H][H] = OC(CF)c1cccc(C(F)(F)F)c1: -77; -39
O=C(CF)c1cccc(C(F)(F)F)c1 + C#N = N#CC(O)(CF)c1cccc(C(F)(F)F)c1: -47; 2
O=C(CF)c1cccc(C(F)(F)F)c1 + ClCl = O=C(CF)c1cc(C(F)(F)F)ccc1Cl + Cl: -107; -104
O=C(CF)c1cccc(C(F)(F)F)c1 + C = Cc1cccc(C(=O)CF)c1 + FC(F)F: 18; 7
O=C(CF)c1cccc(C(F)(F)F)c1 + CO = COC(O)(CF)c1cccc(C(F)(F)F)c1: -52; 5
O=C(CF)c1cccc(C(F)(F)F)c1 + NO = ON=C(CF)c1cccc(C(F)(F)F)c1 + O: -47; -40
O=C(CF)c1cccc(C2CC2)c1 + O[N+](=O)[O-] = O=C(CF)c1cc(C2CC2)ccc1[N+](=O)[O-] + O: -111; -102
O=C(CF)c1cccc(C2CC2)c1 + ClCl = O=C(CF)c1cccc(C2(Cl)CC2)c1 + Cl: -117; -114
O=C(CF)c1cccc(C2CC2)c1 + O = OC(O)(CF)c1cccc(C2CC2)c1: -30; 21
O=C(CF)c1cccc(C2CC2)c1 + O[N+](=O)[O-] = O=C(CF)c1cccc(C2CC2)c1[N+](=O)[O-] + O: -103; -94
O=C(CF)c1cccc(C2CC2)c1 + [H][H] = CC(C)c1cccc(C(=O)CF)c1: -153; -119
O=C(CF)c1cccc(C2CC2)c1 + [H][H] = OC(CF)c1cccc(C2CC2)c1: -69; -32
O=C(CF)c1cccc(C2CC2)c1 + C = Cc1cccc(C2CC2)c1 + O=CCF: 40; 27
O=C(CF)c1cccc(C2CC2)c1 + NO = ON=C(CF)c1cccc(C2CC2)c1 + O: -43; -37